**Reaction enthalpies from bond strengths, calculated (isolated molecules, 298.15 K, bond dissociation enthalpies in kcal/mol, from a machine-learned potential, ±0.5 kcal/mol)**

CSCCCCCO + ClCl -> Cl + CSC(Cl)CCCCO: ΔH -30.5 kcal/mol
  broken: H-C in CSCCCCCO 92.7, Cl-Cl in ClCl 57.8
  formed: H-Cl in Cl 103.0, C-Cl in CSC(Cl)CCCCO 78.0

CSCCCCF + N -> NCCF + CCSC: ΔH 9.2 kcal/mol
  broken: C-C in CSCCCCF 89.4, N-H in N 107.2
  formed: C-N in NCCF 87.0, C-H in CCSC 100.4